Distorted molecules, computed forces (eV/Å, ±0.009) and positions (Å). Atoms in the order of the SMILES, hydrogens last

C#CC[C@H]1CC[C@H](c2ccc(OC)cc2)C1:

Energy above the relaxed shape: 1.96 eV

atom Fx Fy Fz x y z
C1 -0.42 -0.36 0.61 0.75 3.07 3.47
C2 -1.56 -0.19 3.86 1.15 3.35 2.35
C3 0.72 -0.46 -2.69 1.59 3.75 1.09
C4 -1.14 0.46 -1.82 1.72 2.51 0.17
C5 1.78 0.74 0.53 2.67 1.44 0.60
C6 1.18 -1.83 -2.48 2.07 0.14 0.26
C7 -1.37 3.37 5.14 0.63 0.28 0.44
C8 -2.65 -3.16 1.90 -0.33 -0.67 0.01
C9 2.91 1.73 -4.20 -0.58 -0.94 -1.26
C10 -3.23 -2.72 -2.45 -1.32 -1.95 -1.76
C11 -1.09 -1.77 0.88 -2.09 -2.69 -0.87
O12 2.57 2.89 1.24 -3.04 -3.76 -1.16
C13 0.99 -0.94 -2.61 -3.16 -3.94 -2.50
C14 -1.62 -1.47 -1.78 -1.95 -2.47 0.52
C15 3.33 3.71 2.29 -1.13 -1.51 0.91
C16 -0.14 1.76 0.76 0.35 1.72 -0.02
H17 0.86 0.52 -1.96 0.34 2.79 4.48
H18 0.73 0.28 0.20 2.56 4.20 1.15
H19 -0.28 -0.25 0.39 0.98 4.51 0.58
H20 -0.32 -0.33 0.46 2.05 2.91 -0.81
H21 -0.42 -0.03 -0.01 3.69 1.57 0.19
H22 -0.05 -0.14 0.69 2.82 1.52 1.67
H23 0.38 0.12 0.60 2.18 -0.06 -0.84
H24 -0.07 0.01 0.15 2.52 -0.72 0.75
H25 0.39 -0.63 -1.45 0.46 0.43 1.58
H26 -0.56 -0.15 1.13 0.01 -0.43 -2.08
H27 0.36 0.45 2.18 -1.43 -2.14 -2.90
H28 -0.99 -0.11 -0.49 -3.79 -4.80 -2.59
H29 -0.15 0.17 0.86 -2.23 -4.27 -3.04
H30 -0.70 -0.19 0.48 -3.43 -3.05 -3.09
H31 0.11 0.11 0.13 -2.55 -3.08 1.18
H32 -0.44 -0.68 -0.97 -0.96 -1.23 1.98
H33 -0.16 0.29 -0.91 0.07 1.68 -1.05
H34 1.03 -1.17 -0.65 -0.49 2.28 0.53

N#CCc1ccc(O)cc1:

Energy above the relaxed shape: 1.43 eV

atom Fx Fy Fz x y z
N1 0.01 0.01 0.00 -2.53 -3.01 0.49
C2 0.00 -0.01 0.01 -2.36 -1.86 0.55
C3 -0.08 0.02 -0.12 -2.15 -0.42 0.62
C4 -0.97 -0.26 -0.01 -0.73 -0.03 0.25
C5 -5.27 -1.31 0.04 0.23 0.15 1.24
C6 8.82 1.66 8.08 1.39 0.46 0.76
C7 -0.13 0.31 -5.13 1.88 0.67 -0.43
O8 -0.13 -0.08 0.70 3.17 1.01 -0.70
C9 0.08 0.07 -0.88 0.93 0.49 -1.42
C10 -0.06 -0.01 -0.01 -0.37 0.15 -1.08
H11 -0.01 -0.02 0.02 -2.86 0.06 -0.05
H12 0.00 0.00 0.01 -2.38 -0.09 1.63
H13 0.38 0.10 -0.06 -0.03 0.01 2.28
H14 -2.43 -0.44 -2.55 2.29 0.63 1.67
H15 -0.11 -0.03 0.01 3.28 1.09 -1.65
H16 -0.10 -0.02 -0.11 1.20 0.63 -2.46
H17 0.00 0.00 0.01 -1.11 0.01 -1.86